# Reaction enthalpies from bond strengths (computed, gas phase, 298.15 K, bond dissociation enthalpies in kJ/mol, ±2 kJ/mol)

N#CCC=CCC(F)(F)F + Cl (hydrogen chloride) -> N#CCCl + C=CCC(F)(F)F; broken C-C in N#CCC=CCC(F)(F)F 394.1, Cl-H in Cl (hydrogen chloride) 431.1; formed C-Cl in N#CCCl 297.3, C-H in C=CCC(F)(F)F 467.1; ΔH 825.2 - 764.4 = 60.8 kJ/mol